Calculated bond strengths (isolated molecules, 298.15 K, some bonds left out, from a machine-learned potential, ±0.4 kcal/mol):

C=CBCC#N:

bond: radicals formed | bond dissociation enthalpy (kcal/mol)
- C-H: C=CB[CH]C#N + [H] | 88.7
- C-H: C=[C]BCC#N + [H] | 97.3
- B-H: C=C[B]CC#N + [H] | 106.0
- C-H: [CH]=CBCC#N + [H] | 109.1
- C-C: [CH2]BC=C + [C]#N | 115.2
- C-B: [CH]=C + [BH]CC#N | 119.7

OCN1CCCO1:

- C-N: [CH2]O + C1C[N]OC1 | 67.5
- C-H: O[CH]N1CCCO1 + [H] | 93.7
- C-O: [OH] + [CH2]N1CCCO1 | 93.8
- C-H: OCN1CC[CH]O1 + [H] | 94.6
- C-H: OCN1[CH]CCO1 + [H] | 94.7
- C-H: OCN1C[CH]CO1 + [H] | 99.2
- O-H: [O]CN1CCCO1 + [H] | 106.7

C#Cc1ncccc1N:

- N-H: C#Cc1ncccc1[NH] + [H] | 92.0
- C-N: C#Cc1[c]cccn1 + [NH2] | 107.3
- C-H: C#Cc1n[c]ccc1N + [H] | 108.3
- C-H: C#Cc1ncc[c]c1N + [H] | 112.8
- C-H: C#Cc1nc[c]cc1N + [H] | 113.0
- C-H: [C]#Cc1ncccc1N + [H] | 126.6
- C-C: [C]#C + Nc1[c]nccc1 | 134.4

OOCCCF:

- O-O: [OH] + [O]CCCF | 44.4
- C-O: [O]O + [CH2]CCF | 70.9
- O-H: [O]OCCCF + [H] | 85.6
- C-C: [CH2]COO + [CH2]F | 93.3
- C-H: OOC[CH]CF + [H] | 99.7
- C-H: OOCC[CH]F + [H] | 100.1
- C-F: [CH2]CCOO + [F] | 113.6